# Enthalpies of isomers of C10H16O3, computed (isolated molecules, 298.15 K, ±1 kJ/mol)

isomer,relative enthalpy (kJ/mol)
CC(=O)C[C@@H]1CC[C@@H](CC(=O)O)C1,0
CC(=O)C[C@@H]1CC[C@H](CC(=O)O)C1,0